**Calculated reaction thermochemistry (gas phase, 298.15 K, ±3 kJ/mol)**

reaction: type | ΔH (kJ/mol) | ΔG (kJ/mol)
- COC1CC(=O)N(CN)C1 + chlorine (ClCl) = COC1CC(=O)N(C(N)Cl)C1 + hydrogen chloride (Cl): chlorination of a saturated carbon | -142 | -137
- COC1CC(=O)N(CN)C1 + chlorine (ClCl) = NCN1CC(OCCl)CC1=O + hydrogen chloride (Cl): chlorination of a saturated carbon | -134 | -131
- O=Cc1c[nH]cn1 + nitric acid (O[N+](=O)[O-]) = O=Cc1nc[nH]c1[N+](=O)[O-] + water (O): nitration of the aromatic ring with nitric acid | -90 | -85
- O=Cc1c[nH]cn1 + hydrogen cyanide (C#N) = N#CC(O)c1c[nH]cn1: addition of hydrogen cyanide to the carbonyl group | -42 | 3
- CN(C)C1C=CC=C1 + hydrogen bromide (Br) = CN(C)C1C=CC(Br)C1: addition of hydrogen bromide to the C=C bond | -67 | -22
- CN(C)C1C=CC=C1 + bromine (BrBr) = CN(C)C1C=CC(Br)C1Br: addition of bromine to the C=C bond | -117 | -69
- COC(=O)C(N)C(=O)NCBr + hydrogen chloride (Cl) = COC(=O)C(N)C(=O)NCCl + hydrogen bromide (Br): exchange of bromine for chlorine | 9 | 9
- COC(=O)C(N)C(=O)NCBr + methane (C) = CC(N)C(=O)NCBr + methyl formate (COC=O): exchange of groups with methane | 26 | 17
- COC1CCCC1S(N)(=O)=O + chlorine (ClCl) = COC1CCC(Cl)C1S(N)(=O)=O + hydrogen chloride (Cl): chlorination of a saturated carbon | -121 | -117
- COC1CCCC1S(N)(=O)=O + chlorine (ClCl) = COC1CC(Cl)CC1S(N)(=O)=O + hydrogen chloride (Cl): chlorination of a saturated carbon | -126 | -123
- CC(=O)Oc1cc(C(C)=O)c([N+](=O)[O-])o1 + nitric acid (O[N+](=O)[O-]) = CC(=O)Oc1oc([N+](=O)[O-])c(C(C)=O)c1[N+](=O)[O-] + water (O): nitration of the aromatic ring with nitric acid | -94 | -88
- CC(=O)Oc1cc(C(C)=O)c([N+](=O)[O-])o1 + water (O) = CC(=O)Oc1cc(C(C)(O)O)c([N+](=O)[O-])o1: hydration of the carbonyl group | -32 | 21
- Clc1cocn1 + nitric acid (O[N+](=O)[O-]) = O=[N+]([O-])c1ocnc1Cl + water (O): nitration of the aromatic ring with nitric acid | -82 | -77
- Clc1cocn1 + nitric acid (O[N+](=O)[O-]) = O=[N+]([O-])c1nc(Cl)co1 + water (O): nitration of the aromatic ring with nitric acid | -74 | -70
- CC#Cc1ccc[nH]1 + nitric acid (O[N+](=O)[O-]) = CC#Cc1cc([N+](=O)[O-])c[nH]1 + water (O): nitration of the aromatic ring with nitric acid | -128 | -122
- CC#Cc1ccc[nH]1 + methane (C) = propyne (C#CC) + Cc1ccc[nH]1: exchange of groups with methane | 34 | 31